## Geometry and vibrations of C[C@H](N)CBr, C3H8BrN, computed (gas phase, Å, at the energy minimum)

13
C3H8BrN
C 1.268 -0.693 -0.012
C -0.009 0.063 -0.345
N 0.182 1.476 -0.040
C -1.135 -0.481 0.505
Br -2.846 0.329 0.039
H 2.102 -0.300 -0.593
H 1.166 -1.753 -0.242
H 1.508 -0.577 1.044
H -0.264 -0.117 -1.397
H 0.930 1.855 -0.605
H -0.656 1.997 -0.267
H -0.975 -0.252 1.555
H -1.270 -1.548 0.358

Frequencies (harmonic, cm-1): 119, 190, 234, 299, 302, 430, 460, 675, 833, 873, 903, 978, 1040, 1074, 1176, 1202, 1258, 1278, 1385, 1408, 1416, 1470, 1499, 1507, 1658, 2984, 3039, 3099, 3117, 3126, 3173, 3499, 3586
Zero-point energy: 295 kJ/mol
Entropy at 298.15 K (vibrations below 60 cm^-1 counted as 60): 339.4 J/(mol K)
Rotational constants (GHz): 8.131, 1.439, 1.281